Enthalpies of isomers of C5H6O3S, computed (gas phase, 298.15 K, ±0.19 kcal/mol)

isomer,relative enthalpy (kcal/mol)
O=C[C@@H]1C[C@H](S)C(=O)O1,0.0
O=C[C@@H]1C[C@@H](S)C(=O)O1,0.8